**Enthalpies of isomers (calculated, gas phase, 298.15 K)**

C10H11F4N (±0.7 kcal/mol)

isomer	ΔH relative to the lowest isomer listed (kcal/mol)
N[C@H](CF)Cc1ccc(C(F)(F)F)cc1	0.0
NC[C@H](CF)c1ccc(C(F)(F)F)cc1	3.1

C5H7ClF2N2 (±0.5 kcal/mol)

isomer	ΔH relative to the lowest isomer listed (kcal/mol)
N#C[C@](N)(CCl)CC(F)F	0.0
N#C[C@](N)(CCCl)C(F)F	1.7

C16H30N2O2S2 (±0.3 kcal/mol)

isomer	ΔH relative to the lowest isomer listed (kcal/mol)
CS(=O)(=O)[C@H]1CNC[C@@H]2[C@H](CC3CCCCC3)CN[C@H](S)[C@@H]21	0.1
CS(=O)(=O)[C@H]1CNC[C@H]2[C@H](CC3CCCCC3)CN[C@@H](S)[C@@H]21	0.7
CS(=O)(=O)[C@H]1CNC[C@H]2[C@H](CC3CCCCC3)CN[C@@H](S)[C@H]21	0.0

C4H7FO2 (±0.17 kcal/mol)

isomer	ΔH relative to the lowest isomer listed (kcal/mol)
O[C@H]1C[C@@H](F)CO1	0.6
O[C@H]1C[C@H](F)CO1	0.0

C13H17N5O2S (±0.9 kcal/mol)

isomer	ΔH relative to the lowest isomer listed (kcal/mol)
CC(=O)N[C@H](C)CN(C)c1cc(/N=C/c2ncno2)cs1	46.1
NC(=O)c1cnnc(C(=O)N[C@]23CCCC[C@H]2CCS3)n1	0.0
CCc1c(S)cnnc1N(O)CNc1nc2c(o1)CCC2	77.9
CN(C)c1ccc(N[C@H]2CC[C@H]([N+](=O)[O-])C2)c2nnsc12	87.6
CO/N=C/n1nc(Sc2ccccc2)nc1OCCCN	74.6
CCc1ccc(NS(=O)(=O)c2ncc(CN)nn2)cc1C	45.8
O=[N+]([O-])[C@H]1CN[C@H]2SCNC[C@H]2[C@@H]1/C=N/c1cccnc1	89.5

C8H12O2 (±0.2 kcal/mol)

isomer	ΔH relative to the lowest isomer listed (kcal/mol)
CC(=O)/C=C/C=C/CCO	0.0
CC(=O)/C=C/C=C\CCO	0.1
CC(=O)/C=C\C=C/CCO	2.5
CC(=O)/C=C\C=C\CCO	1.3

C9H15NO (±0.2 kcal/mol)

isomer	ΔH relative to the lowest isomer listed (kcal/mol)
C=C[C@H]1C[C@@H](CN)CCC1=O	0.0
C=C[C@H]1C[C@H](CN)CCC1=O	1.0

C7H9N (±0.18 kcal/mol)

isomer	ΔH relative to the lowest isomer listed (kcal/mol)
C#CC/N=C\CC=C	2.8
C#CC/N=C/CC=C	0.0